Reaction enthalpies from bond strengths (computed, gas phase, 298.15 K, bond dissociation enthalpies in kJ/mol, ±2 kJ/mol)

C#CCC=CC=CN(C)C + ClCl (chlorine) -> C#CCC=CC=CN(C)CCl + Cl (hydrogen chloride); broken C-H in C#CCC=CC=CN(C)C 379.6, Cl-Cl in ClCl (chlorine) 242.0; formed C-Cl in C#CCC=CC=CN(C)CCl 329.3, H-Cl in Cl (hydrogen chloride) 431.1; ΔH 621.6 - 760.4 = -138.8 kJ/mol

C=C(C)C=CC=CCC#N + CCl (chloromethane) -> CC#N (acetonitrile) + C=C(C)C=CC=CCCl; broken C-C in C=C(C)C=CC=CCC#N 410.6, C-Cl in CCl (chloromethane) 349.7; formed C-C in CC#N (acetonitrile) 511.7, C-Cl in C=C(C)C=CC=CCCl 259.6; ΔH 760.3 - 771.3 = -11.0 kJ/mol

C=C(C)C=CC=CCO + CCl (chloromethane) -> C=C(C)C=CC=CC + OCCl; broken C-C in C=C(C)C=CC=CCO 412.8, C-Cl in CCl (chloromethane) 349.7; formed C-C in C=C(C)C=CC=CC 428.8, C-Cl in OCCl 348.1; ΔH 762.5 - 776.9 = -14.4 kJ/mol

C=CC=CC(=O)O + CCl (chloromethane) -> CC=CC=CC(=O)O + Cl (hydrogen chloride); broken C-H in C=CC=CC(=O)O 469.3, C-Cl in CCl (chloromethane) 349.7; formed C-C in CC=CC=CC(=O)O 427.6, H-Cl in Cl (hydrogen chloride) 431.1; ΔH 819.0 - 858.7 = -39.7 kJ/mol